# Conformers of C[Si](C)(C)c1cc(SCCOc2nncs2)c(C=O)nn1 (computed, gas phase, atoms numbered as in the SMILES, hydrogens last, machine-learned potential, ±0.4 kJ/mol)

| conformer | shape | relative energy (kJ/mol) |
| --- | --- | --- |
| 1 | C1-Si2-C5-C6 -4°; C6-C7-S8-C9 2°; C7-S8-C9-C10 75°; S8-C9-C10-O11 50°; C9-C10-O11-C12 -99° | 0.0 |
| 2 | C1-Si2-C5-C6 -62°; C6-C7-S8-C9 -128°; C7-S8-C9-C10 77°; S8-C9-C10-O11 -54°; C9-C10-O11-C12 -69° | 0.5 |
| 3 | C1-Si2-C5-C6 1°; C6-C7-S8-C9 121°; C7-S8-C9-C10 -40°; S8-C9-C10-O11 -43°; C9-C10-O11-C12 -67° | 9.9 |
| 4 | C1-Si2-C5-C6 -51°; C6-C7-S8-C9 82°; C7-S8-C9-C10 71°; S8-C9-C10-O11 -72°; C9-C10-O11-C12 175° | 18.0 |
| 5 | C1-Si2-C5-C6 172°; C6-C7-S8-C9 -81°; C7-S8-C9-C10 -71°; S8-C9-C10-O11 72°; C9-C10-O11-C12 -175° | 18.0 |